Bonds broken and formed (computed, isolated molecules, 298.15 K, bond dissociation enthalpies in kJ/mol, ±2 kJ/mol)

O=P(O)(O)C1CCCC(Br)C1 + Br (hydrogen bromide) → BrBr (bromine) + O=P(O)(O)C1CCCCC1; broken Br-C in O=P(O)(O)C1CCCC(Br)C1 302.0, Br-H in Br (hydrogen bromide) 364.7; formed Br-Br in BrBr (bromine) 192.5, C-H in O=P(O)(O)C1CCCCC1 415.2; ΔH 666.7 - 607.7 = 59.0 kJ/mol

N#CCC(Cl)CC1CC1 + CCl (chloromethane) → CC#N (acetonitrile) + ClCC(Cl)CC1CC1; broken C-C in N#CCC(Cl)CC1CC1 501.1, C-Cl in CCl (chloromethane) 349.7; formed C-C in CC#N (acetonitrile) 511.7, C-Cl in ClCC(Cl)CC1CC1 352.0; ΔH 850.8 - 863.7 = -12.9 kJ/mol